Calculated reaction enthalpies from bond strengths (gas phase, 298.15 K, bond dissociation enthalpies in kcal/mol, from a machine-learned potential, ±0.5 kcal/mol)

C#CCC1C(=O)NC1COC + ammonia (N) -> methylamine (CN) + C#CCC1C(=O)NC1CO: ΔH 1.7 kcal/mol
  broken: C-O in C#CCC1C(=O)NC1COC 84.9, N-H in ammonia (N) 107.2
  formed: C-N in methylamine (CN) 84.2, O-H in C#CCC1C(=O)NC1CO 106.2